# Computed effects of one substituent (isolated molecules, 298.15 K, ±0.4 kcal/mol)

## Bond dissociation enthalpy

{"substituent": "amino", "molecule": "CS(=O)(=O)CN", "product": "[CH3] + NC[S](=O)=O", "bond_dissociation_enthalpy_kcal_per_mol": 69.3}
{"substituent": "cyclobutyl", "molecule": "CS(=O)(=O)CC1CCC1", "product": "[CH3] + O=[S](=O)CC1CCC1", "bond_dissociation_enthalpy_kcal_per_mol": 71.3}
{"substituent": "carboxymethyl", "molecule": "CS(=O)(=O)CCC(=O)O", "product": "[CH3] + O=C(O)CC[S](=O)=O", "bond_dissociation_enthalpy_kcal_per_mol": 71.9}
{"substituent": "phenoxy", "molecule": "CS(=O)(=O)COc1ccccc1", "product": "[CH3] + O=[S](=O)COc1ccccc1", "bond_dissociation_enthalpy_kcal_per_mol": 72.0}
{"substituent": "propargyl", "molecule": "C#CCCS(C)(=O)=O", "product": "C#CCC[S](=O)=O + [CH3]", "bond_dissociation_enthalpy_kcal_per_mol": 72.1}
{"substituent": "2-hydroxyethyl", "molecule": "CS(=O)(=O)CCCO", "product": "[CH3] + O=[S](=O)CCCO", "bond_dissociation_enthalpy_kcal_per_mol": 72.1}
{"substituent": "acetamido", "molecule": "CC(=O)NCS(C)(=O)=O", "product": "CC(=O)NC[S](=O)=O + [CH3]", "bond_dissociation_enthalpy_kcal_per_mol": 72.1}
{"substituent": "hydroxy", "molecule": "CS(=O)(=O)CO", "product": "[CH3] + O=[S](=O)CO", "bond_dissociation_enthalpy_kcal_per_mol": 72.1}
{"substituent": "2-oxopropyl", "molecule": "CC(=O)CCS(C)(=O)=O", "product": "CC(=O)CC[S](=O)=O + [CH3]", "bond_dissociation_enthalpy_kcal_per_mol": 72.1}
{"substituent": "hydroxymethyl", "molecule": "CS(=O)(=O)CCO", "product": "[CH3] + O=[S](=O)CCO", "bond_dissociation_enthalpy_kcal_per_mol": 72.1}
{"substituent": "4-fluorophenyl", "molecule": "CS(=O)(=O)Cc1ccc(F)cc1", "product": "[CH3] + O=[S](=O)Cc1ccc(F)cc1", "bond_dissociation_enthalpy_kcal_per_mol": 72.3}
{"substituent": "vinyl", "molecule": "C=CCS(C)(=O)=O", "product": "C=CC[S](=O)=O + [CH3]", "bond_dissociation_enthalpy_kcal_per_mol": 72.4}
{"substituent": "methoxymethyl", "molecule": "COCCS(C)(=O)=O", "product": "COCC[S](=O)=O + [CH3]", "bond_dissociation_enthalpy_kcal_per_mol": 72.5}
{"substituent": "4-cyanophenyl", "molecule": "CS(=O)(=O)Cc1ccc(C#N)cc1", "product": "[CH3] + N#Cc1ccc(C[S](=O)=O)cc1", "bond_dissociation_enthalpy_kcal_per_mol": 72.5}
{"substituent": "trifluoromethoxy", "molecule": "CS(=O)(=O)COC(F)(F)F", "product": "[CH3] + O=[S](=O)COC(F)(F)F", "bond_dissociation_enthalpy_kcal_per_mol": 72.5}
{"substituent": "mercapto", "molecule": "CS(=O)(=O)CS", "product": "[CH3] + O=[S](=O)CS", "bond_dissociation_enthalpy_kcal_per_mol": 73.2}
{"substituent": "cyanomethyl", "molecule": "CS(=O)(=O)CCC#N", "product": "[CH3] + N#CCC[S](=O)=O", "bond_dissociation_enthalpy_kcal_per_mol": 73.6}
{"substituent": "formyl", "molecule": "CS(=O)(=O)CC=O", "product": "[CH3] + O=CC[S](=O)=O", "bond_dissociation_enthalpy_kcal_per_mol": 73.8}
{"substituent": "methylsulfinyl", "molecule": "CS(=O)CS(C)(=O)=O", "product": "CS(=O)C[S](=O)=O + [CH3]", "bond_dissociation_enthalpy_kcal_per_mol": 74.2}
{"substituent": "cyano", "molecule": "CS(=O)(=O)CC#N", "product": "[CH3] + N#CC[S](=O)=O", "bond_dissociation_enthalpy_kcal_per_mol": 74.5}

{"substituent": "dimethylamino", "molecule": "CN(C)c1ccc(Br)cc1", "product": "CN(C)c1c[c]c(Br)cc1 + [H]", "bond_dissociation_enthalpy_kcal_per_mol": 113.5}
{"substituent": "isopropyl", "molecule": "CC(C)c1ccc(Br)cc1", "product": "CC(C)c1c[c]c(Br)cc1 + [H]", "bond_dissociation_enthalpy_kcal_per_mol": 113.8}
{"substituent": "ethyl", "molecule": "CCc1ccc(Br)cc1", "product": "CCc1c[c]c(Br)cc1 + [H]", "bond_dissociation_enthalpy_kcal_per_mol": 113.8}
{"substituent": "hydroxymethyl", "molecule": "OCc1ccc(Br)cc1", "product": "OCc1c[c]c(Br)cc1 + [H]", "bond_dissociation_enthalpy_kcal_per_mol": 114.0}
{"substituent": "H", "molecule": "Brc1ccccc1 (bromobenzene)", "product": "Brc1[c]cccc1 + [H]", "bond_dissociation_enthalpy_kcal_per_mol": 114.0}
{"substituent": "acetyl", "molecule": "CC(=O)c1ccc(Br)cc1", "product": "CC(=O)c1c[c]c(Br)cc1 + [H]", "bond_dissociation_enthalpy_kcal_per_mol": 114.1}
{"substituent": "bromo", "molecule": "Brc1ccc(Br)cc1", "product": "Brc1[c]cc(Br)cc1 + [H]", "bond_dissociation_enthalpy_kcal_per_mol": 114.2}
{"substituent": "formyl", "molecule": "O=Cc1ccc(Br)cc1", "product": "O=Cc1c[c]c(Br)cc1 + [H]", "bond_dissociation_enthalpy_kcal_per_mol": 114.2}
{"substituent": "methoxycarbonyl", "molecule": "COC(=O)c1ccc(Br)cc1", "product": "COC(=O)c1c[c]c(Br)cc1 + [H]", "bond_dissociation_enthalpy_kcal_per_mol": 114.3}
{"substituent": "fluoro", "molecule": "Fc1ccc(Br)cc1", "product": "Fc1c[c]c(Br)cc1 + [H]", "bond_dissociation_enthalpy_kcal_per_mol": 114.3}
{"substituent": "nitro", "molecule": "O=[N+]([O-])c1ccc(Br)cc1", "product": "O=[N+]([O-])c1c[c]c(Br)cc1 + [H]", "bond_dissociation_enthalpy_kcal_per_mol": 114.8}

## Deprotonation enthalpy

{"substituent": "nitro", "molecule": "O=[N+]([O-])CSCO", "product": "O=[N+]([O-])[CH-]SCO", "deprotonation_enthalpy_kcal_per_mol": 337.0}
{"substituent": "formyl", "molecule": "O=CCSCO", "product": "O=C[CH-]SCO", "deprotonation_enthalpy_kcal_per_mol": 340.9}
{"substituent": "acetyl", "molecule": "CC(=O)CSCO", "product": "CC(=O)[CH-]SCO", "deprotonation_enthalpy_kcal_per_mol": 344.5}
{"substituent": "carboxy", "molecule": "O=C(O)CSCO", "product": "O=C(O)[CH-]SCO", "deprotonation_enthalpy_kcal_per_mol": 346.5}
{"substituent": "methylsulfonyl", "molecule": "CS(=O)(=O)CSCO", "product": "CS(=O)(=O)[CH-]SCO", "deprotonation_enthalpy_kcal_per_mol": 348.4}
{"substituent": "cyano", "molecule": "N#CCSCO", "product": "N#C[CH-]SCO", "deprotonation_enthalpy_kcal_per_mol": 349.6}
{"substituent": "methoxycarbonyl", "molecule": "COC(=O)CSCO", "product": "COC(=O)[CH-]SCO", "deprotonation_enthalpy_kcal_per_mol": 350.9}
{"substituent": "carbamoyl", "molecule": "NC(=O)CSCO", "product": "NC(=O)[CH-]SCO", "deprotonation_enthalpy_kcal_per_mol": 354.1}